Reaction energies, calculated (gas phase, 298.15 K, ±0.9 kcal/mol)

{"reaction": "CS(=O)(=O)c1cc(C(F)(F)F)c(C(=O)O)o1 + O ⇌ CS(=O)(=O)c1cc(C(F)(F)F)c(C=O)o1 + OO", "type": "reverse of the oxidation of the C(=O)-H group with hydrogen peroxide", "heat_of_reaction_kcal_per_mol": 85.6, "delta_g_kcal_per_mol": 84.1}